Bond dissociation enthalpy by substituent, calculated (gas phase, 298.15 K, machine-learned potential, ±0.5 kcal/mol):

substituent: molecule, product, bond dissociation enthalpy (kcal/mol)
- trimethylsilyl: C=NOC(=O)C[Si](C)(C)C, [CH]=NOC(=O)C[Si](C)(C)C + [H], 104.4
- tert-butyl: C=NOC(=O)CC(C)(C)C, [CH]=NOC(=O)CC(C)(C)C + [H], 104.4
- 4-aminophenyl: C=NOC(=O)Cc1ccc(N)cc1, [CH]=NOC(=O)Cc1ccc(N)cc1 + [H], 104.4
- ethyl: C=NOC(=O)CCC, [CH]=NOC(=O)CCC + [H], 104.5
- 4-methylphenyl: C=NOC(=O)Cc1ccc(C)cc1, [CH]=NOC(=O)Cc1ccc(C)cc1 + [H], 104.5
- cyclopropyl: C=NOC(=O)CC1CC1, [CH]=NOC(=O)CC1CC1 + [H], 104.5
- dimethylamino: C=NOC(=O)CN(C)C, [CH]=NOC(=O)CN(C)C + [H], 104.5
- 4-methoxyphenyl: C=NOC(=O)Cc1ccc(OC)cc1, [CH]=NOC(=O)Cc1ccc(OC)cc1 + [H], 104.5
- benzyl: C=NOC(=O)CCc1ccccc1, [CH]=NOC(=O)CCc1ccccc1 + [H], 104.6
- phenyl: C=NOC(=O)Cc1ccccc1, [CH]=NOC(=O)Cc1ccccc1 + [H], 104.6
- methyl: C=NOC(=O)CC, [CH]=NOC(=O)CC + [H], 104.6
- silyl: C=NOC(=O)C[SiH3], [CH]=NOC(=O)C[SiH3] + [H], 104.6
- aminomethyl: C=NOC(=O)CCN, [CH]=NOC(=O)CCN + [H], 104.6
- propynyl: C=NOC(=O)CC#CC, [CH]=NOC(=O)CC#CC + [H], 104.6
- 4-fluorophenyl: C=NOC(=O)Cc1ccc(F)cc1, [CH]=NOC(=O)Cc1ccc(F)cc1 + [H], 104.7
- 4-chlorophenyl: C=NOC(=O)Cc1ccc(Cl)cc1, [CH]=NOC(=O)Cc1ccc(Cl)cc1 + [H], 104.7
- H: C=NOC(C)=O, [CH]=NOC(C)=O + [H], 104.7
- 2-thienyl: C=NOC(=O)Cc1cccs1, [CH]=NOC(=O)Cc1cccs1 + [H], 104.8
- 4-(trifluoromethyl)phenyl: C=NOC(=O)Cc1ccc(C(F)(F)F)cc1, [CH]=NOC(=O)Cc1ccc(C(F)(F)F)cc1 + [H], 104.8
- 2-oxopropyl: C=NOC(=O)CCC(C)=O, [CH]=NOC(=O)CCC(C)=O + [H], 104.8
- 4-pyridyl: C=NOC(=O)Cc1ccncc1, [CH]=NOC(=O)Cc1ccncc1 + [H], 104.8
- amino: C=NOC(=O)CN, [CH]=NOC(=O)CN + [H], 104.8
- 4-cyanophenyl: C=NOC(=O)Cc1ccc(C#N)cc1, [CH]=NOC(=O)Cc1ccc(C#N)cc1 + [H], 104.9
- 2-furyl: C=NOC(=O)Cc1ccco1, [CH]=NOC(=O)Cc1ccco1 + [H], 104.9
- 4-nitrophenyl: C=NOC(=O)Cc1ccc([N+](=O)[O-])cc1, [CH]=NOC(=O)Cc1ccc([N+](=O)[O-])cc1 + [H], 104.9
- oxiranyl: C=NOC(=O)CC1CO1, [CH]=NOC(=O)CC1CO1 + [H], 105.0
- carbamoyl: C=NOC(=O)CC(N)=O, [CH]=NOC(=O)CC(N)=O + [H], 105.0
- bromo: C=NOC(=O)CBr, [CH]=NOC(=O)CBr + [H], 105.1
- methylsulfinyl: C=NOC(=O)CS(C)=O, [CH]=NOC(=O)CS(C)=O + [H], 105.1
- chloro: C=NOC(=O)CCl, [CH]=NOC(=O)CCl + [H], 105.2
- cyanomethyl: C=NOC(=O)CCC#N, [CH]=NOC(=O)CCC#N + [H], 105.2
- methylsulfonyl: C=NOC(=O)CS(C)(=O)=O, [CH]=NOC(=O)CS(C)(=O)=O + [H], 105.3
- acetamido: C=NOC(=O)CNC(C)=O, [CH]=NOC(=O)CNC(C)=O + [H], 105.5
- carboxy: C=NOC(=O)CC(=O)O, [CH]=NOC(=O)CC(=O)O + [H], 105.5
- acetyl: C=NOC(=O)CC(C)=O, [CH]=NOC(=O)CC(C)=O + [H], 105.5
- acetoxy: C=NOC(=O)COC(C)=O, [CH]=NOC(=O)COC(C)=O + [H], 105.5
- methoxycarbonyl: C=NOC(=O)CC(=O)OC, [CH]=NOC(=O)CC(=O)OC + [H], 105.6
- trifluoromethoxy: C=NOC(=O)COC(F)(F)F, [CH]=NOC(=O)COC(F)(F)F + [H], 105.7
- fluoro: C=NOC(=O)CF, [CH]=NOC(=O)CF + [H], 105.7
- nitro: C=NOC(=O)C[N+](=O)[O-], [CH]=NOC(=O)C[N+](=O)[O-] + [H], 106.0

- isopropyl: CC(C)CC(C)(O)C#N, C[C](C#N)CC(C)C + [OH], 83.3
- H: CC(C)(O)C#N, C[C](C)C#N + [OH], 84.9
- chloro: CC(O)(C#N)CCl, C[C](C#N)CCl + [OH], 86.1
- phenyl: CC(O)(C#N)Cc1ccccc1, C[C](C#N)Cc1ccccc1 + [OH], 86.9
- nitro: CC(O)(C#N)C[N+](=O)[O-], C[C](C#N)C[N+](=O)[O-] + [OH], 87.0
- ethynyl: C#CCC(C)(O)C#N, C#CC[C](C)C#N + [OH], 87.2
- phenoxy: CC(O)(C#N)COc1ccccc1, C[C](C#N)COc1ccccc1 + [OH], 87.4
- amino: CC(O)(C#N)CN, C[C](C#N)CN + [OH], 89.0

- cyclopropyl: CC(C)OC(=O)CC1CC1, [CH2]C(C)OC(=O)CC1CC1 + [H], 102.7
- trimethylsilyl: CC(C)OC(=O)C[Si](C)(C)C, [CH2]C(C)OC(=O)C[Si](C)(C)C + [H], 102.8
- tert-butyl: CC(C)OC(=O)CC(C)(C)C, [CH2]C(C)OC(=O)CC(C)(C)C + [H], 102.8
- acetyl: CC(=O)CC(=O)OC(C)C, [CH2]C(C)OC(=O)CC(C)=O + [H], 102.8
- 2-furyl: CC(C)OC(=O)Cc1ccco1, [CH2]C(C)OC(=O)Cc1ccco1 + [H], 102.8
- mercapto: CC(C)OC(=O)CS, [CH2]C(C)OC(=O)CS + [H], 102.8
- formyl: CC(C)OC(=O)CC=O, [CH2]C(C)OC(=O)CC=O + [H], 102.8
- trifluoromethyl: CC(C)OC(=O)CC(F)(F)F, [CH2]C(C)OC(=O)CC(F)(F)F + [H], 102.9
- amino: CC(C)OC(=O)CN, [CH2]C(C)OC(=O)CN + [H], 102.9
- isopropyl: CC(C)CC(=O)OC(C)C, [CH2]C(C)OC(=O)CC(C)C + [H], 102.9
- H: CC(=O)OC(C)C, [CH2]C(C)OC(C)=O + [H], 102.9
- aminomethyl: CC(C)OC(=O)CCN, [CH2]C(C)OC(=O)CCN + [H], 102.9
- hydroxymethyl: CC(C)OC(=O)CCO, [CH2]C(C)OC(=O)CCO + [H], 102.9
- silyl: CC(C)OC(=O)C[SiH3], [CH2]C(C)OC(=O)C[SiH3] + [H], 102.9
- cyclobutyl: CC(C)OC(=O)CC1CCC1, [CH2]C(C)OC(=O)CC1CCC1 + [H], 102.9
- propargyl: C#CCCC(=O)OC(C)C, C#CCCC(=O)OC([CH2])C + [H], 102.9
- propynyl: CC#CCC(=O)OC(C)C, [CH2]C(C)OC(=O)CC#CC + [H], 102.9
- chloro: CC(C)OC(=O)CCl, [CH2]C(C)OC(=O)CCl + [H], 102.9
- cyanomethyl: CC(C)OC(=O)CCC#N, [CH2]C(C)OC(=O)CCC#N + [H], 102.9
- methoxycarbonyl: COC(=O)CC(=O)OC(C)C, [CH2]C(C)OC(=O)CC(=O)OC + [H], 102.9
- 2-oxopropyl: CC(=O)CCC(=O)OC(C)C, [CH2]C(C)OC(=O)CCC(C)=O + [H], 103.0
- carboxy: CC(C)OC(=O)CC(=O)O, [CH2]C(C)OC(=O)CC(=O)O + [H], 103.0
- 2-hydroxyethyl: CC(C)OC(=O)CCCO, [CH2]C(C)OC(=O)CCCO + [H], 103.0
- acetoxy: CC(=O)OCC(=O)OC(C)C, [CH2]C(C)OC(=O)COC(C)=O + [H], 103.0
- 4-fluorophenyl: CC(C)OC(=O)Cc1ccc(F)cc1, [CH2]C(C)OC(=O)Cc1ccc(F)cc1 + [H], 103.0
- chloromethyl: CC(C)OC(=O)CCCl, [CH2]C(C)OC(=O)CCCl + [H], 103.0
- 4-chlorophenyl: CC(C)OC(=O)Cc1ccc(Cl)cc1, [CH2]C(C)OC(=O)Cc1ccc(Cl)cc1 + [H], 103.0
- phenoxy: CC(C)OC(=O)COc1ccccc1, [CH2]C(C)OC(=O)COc1ccccc1 + [H], 103.0
- dihydroxyboryl: CC(C)OC(=O)CB(O)O, [CH2]C(C)OC(=O)CB(O)O + [H], 103.1
- carboxymethyl: CC(C)OC(=O)CCC(=O)O, [CH2]C(C)OC(=O)CCC(=O)O + [H], 103.1
- 4-methylphenyl: Cc1ccc(CC(=O)OC(C)C)cc1, [CH2]C(C)OC(=O)Cc1ccc(C)cc1 + [H], 103.1
- 4-(trifluoromethyl)phenyl: CC(C)OC(=O)Cc1ccc(C(F)(F)F)cc1, [CH2]C(C)OC(=O)Cc1ccc(C(F)(F)F)cc1 + [H], 103.1
- methylthio: CSCC(=O)OC(C)C, [CH2]C(C)OC(=O)CSC + [H], 103.1
- methoxymethyl: COCCC(=O)OC(C)C, [CH2]C(C)OC(=O)CCOC + [H], 103.1
- bromo: CC(C)OC(=O)CBr, [CH2]C(C)OC(=O)CBr + [H], 103.1
- hydroxy: CC(C)OC(=O)CO, [CH2]C(C)OC(=O)CO + [H], 103.2
- acetamido: CC(=O)NCC(=O)OC(C)C, [CH2]C(C)OC(=O)CNC(C)=O + [H], 103.2
- 4-pyridyl: CC(C)OC(=O)Cc1ccncc1, [CH2]C(C)OC(=O)Cc1ccncc1 + [H], 103.3
- 4-nitrophenyl: CC(C)OC(=O)Cc1ccc([N+](=O)[O-])cc1, [CH2]C(C)OC(=O)Cc1ccc([N+](=O)[O-])cc1 + [H], 103.4
- methylsulfonyl: CC(C)OC(=O)CS(C)(=O)=O, [CH2]C(C)OC(=O)CS(C)(=O)=O + [H], 103.5